# Reaction thermochemistry (calculated, isolated molecules, 298.15 K, ±0.5 kcal/mol)

| reaction | type | reaction enthalpy (kcal/mol) | ΔG (kcal/mol) |
| --- | --- | --- | --- |
| Clc1nc(Br)n[nH]1 + hydrogen chloride, Cl ⇌ Brc1nc[nH]n1 + chlorine, ClCl | reverse of the chlorination of the aromatic ring | 25.8 | 25.4 |
| Clc1nc[nH]n1 + hydrogen bromide, Br ⇌ Brc1nc[nH]n1 + hydrogen chloride, Cl | reverse of the exchange of bromine for chlorine | -0.5 | -0.5 |
| Clc1cc2ncsc2cn1 + hydrogen chloride, Cl ⇌ c1cc2ncsc2cn1 + chlorine, ClCl | reverse of the chlorination of the aromatic ring | 29.7 | 29.2 |
| O=[N+]([O-])c1nc2ccncc2s1 + water, O ⇌ c1cc2ncsc2cn1 + nitric acid, O[N+](=O)[O-] | reverse of the nitration of the aromatic ring with nitric acid | 22.1 | 20.9 |
| C=C=CS + ethane, CC ⇌ CC=C=CS + methane, C | reverse of the exchange of groups with methane | -4.6 | -4.2 |
| CCC(Br)=CS ⇌ CC=C=CS + hydrogen bromide, Br | reverse of the addition of hydrogen bromide to the C=C bond | 29.7 | 18.3 |
| cyclohexene, C1=CCCCC1 + hydrogen bromide, Br ⇌ bromocyclohexane, BrC1CCCCC1 | reverse of the loss of hydrogen bromide | -18.5 | -7.9 |
| ClC1(Br)CCCCC1 + hydrogen chloride, Cl ⇌ bromocyclohexane, BrC1CCCCC1 + chlorine, ClCl | reverse of the chlorination of a saturated carbon | 28.6 | 27.6 |